Enthalpies of isomers (calculated, isolated molecules, 298.15 K)

C7H7NOS (±0.5 kcal/mol):

isomer,ΔH relative to the lowest isomer listed (kcal/mol)
N=C(CC=O)c1cccs1,0.0
N=C(C=O)Cc1cccs1,1.4
S[C@@H]1O[C@H]1c1ccncc1,14.3
NC(=C=O)Cc1cccs1,14.7
C=C[C@@H](C#N)S/C=C/C=O,25.9

C15H15N5O (±0.9 kcal/mol):

isomer,ΔH relative to the lowest isomer listed (kcal/mol)
ONc1c(Cc2cccc3[nH]cnc23)ccc2c1NCN2,0.0
CC(C)(C)c1cccc(Oc2cncc3nnncc23)n1,14.7

C5H9NO4 (±0.2 kcal/mol):

isomer,ΔH relative to the lowest isomer listed (kcal/mol)
NC(=O)[C@@H](O)[C@@H](O)CC=O,0.0
NC(=O)[C@@H](O)[C@H](O)CC=O,1.3